# Reaction thermochemistry (calculated, isolated molecules, 298.15 K, ±0.7 kcal/mol)

reaction,type,heat of reaction (kcal/mol)
C=CC1CCCC(N(C)C)O1 + Br (hydrogen bromide) ⇌ CC(Br)C1CCCC(N(C)C)O1,addition of hydrogen bromide to the C=C bond,-19.9
C=CC1CCCC(NC(C)=O)O1 + Br (hydrogen bromide) ⇌ CC(=O)NC1CCCC(C(C)Br)O1,addition of hydrogen bromide to the C=C bond,-19.8